Computed heats of reaction (isolated molecules, 298.15 K, ±3 kJ/mol):

reaction	heat of reaction (kJ/mol)	ΔG (kJ/mol)	log10 K
N#CCOC(=O)C(O)C(F)(F)F + C ⇌ CC(=O)OCC#N + OCC(F)(F)F	-4.0	-18.0	3.1
N#CCOC(=O)C(O)C(F)(F)F + O ⇌ N#CCO + O=C(O)C(O)C(F)(F)F	5.8	-0.8	0.1
N#CCOC(=O)C(O)C(F)(F)F ⇌ N#CCOC(=O)C(=O)C(F)(F)F + [H][H]	130.6	92.8	-16.3
N#CCOC(=O)C(O)C(F)(F)F + ClCl ⇌ N#CC(Cl)OC(=O)C(O)C(F)(F)F + Cl	-95.9	-92.9	16.3